Bonds broken and formed (calculated, isolated molecules, 298.15 K, bond dissociation enthalpies in kJ/mol, ±1.9 kJ/mol):

C#CC1CC1=O + CCl (chloromethane) -> C (methane) + C#CC1(Cl)CC1=O
Broken: H-C in C#CC1CC1=O 384.2, C-Cl in CCl (chloromethane) 349.7
Formed: H-C in C (methane) 438.0, C-Cl in C#CC1(Cl)CC1=O 294.7
ΔH = 733.9 - 732.7 = 1.2 kJ/mol